Electron affinities of radicals, computed (isolated molecules, 298.15 K, ±0.5 kcal/mol)

radical: anion | electron affinity (kcal/mol)
C=CCOC(=O)[CH]N: C=CCOC(=O)[CH-]N | 24.8
C=CCOC(=O)C[NH]: C=CCOC(=O)C[NH-] | 28.2
[O]CC1CCCC(F)N1: [O-]CC1CCCC(F)N1 | 47.8